Enthalpies of isomers (computed, gas phase, 298.15 K)

C13H16N2O2 (±0.3 kcal/mol):

isomer	enthalpy above the lowest of these (kcal/mol)
CN(/C=C/c1ccc([N+](=O)[O-])cc1)CC1CC1	0.0
CN(/C=C\c1ccc([N+](=O)[O-])cc1)CC1CC1	5.0

C7H10F3NO2 (±0.6 kcal/mol):

isomer	enthalpy above the lowest of these (kcal/mol)
O=[N+]([O-])[C@H]1CCC[C@H](C(F)(F)F)C1	43.1
O/N=C(\CC1CCC1)OC(F)(F)F	52.0
CN(C)[C@H]1COC(=O)[C@@H]1C(F)(F)F	3.7
C=C(CN)CO/C=C/OC(F)(F)F	41.3
O/N=C(\COC(F)(F)F)C1CCC1	52.1
CN(C)/C=C/[C@H](C=O)OC(F)(F)F	28.1
O=[N+]([O-])[C@H]1CCCC[C@@H]1C(F)(F)F	45.3
C=CO[C@H](/C=C\OC(F)(F)F)CN	36.2
O=[N+]([O-])[C@@H]1CC[C@@H](C(F)(F)F)CC1	42.7
CC(=O)N[C@H]1CC[C@@H]1OC(F)(F)F	0.0
C=C[C@H](OC/C=C/N)OC(F)(F)F	30.6
CN(C)[C@H](C=O)/C=C\OC(F)(F)F	33.1

C8H11NO4 (±0.6 kcal/mol):

isomer	enthalpy above the lowest of these (kcal/mol)
CC(=O)C[C@H]1COC(=O)[C@@H]1C(N)=O	0.0
NCCOC(=O)OCc1ccco1	38.3
CC(=O)O[C@H]1CCC=C[C@@H]1[N+](=O)[O-]	82.4
N#CCCC(=O)C[C@H](O)CC(=O)O	14.6
CC(=O)C[C@H]1CC[C@H]([N+](=O)[O-])C1=O	83.2
O=C(O)CC(=O)O/N=C/C1CCC1	63.9
COC(=O)N1CC[C@H](C=O)CC1=O	19.2
CC(=O)NC/C=C/C(=O)CC(=O)O	15.9
NC(=O)COCOCc1ccco1	47.1
CO[C@](O)(Cc1ccco1)C(N)=O	31.3
C#CCC[C@H](C)OC(=O)C[N+](=O)[O-]	119.0
C=C[C@H](N/C=C\C(=O)O)OC(C)=O	21.3